**Bond dissociation enthalpies of NCC1COC(Br)C1 (calculated, gas phase, 298.15 K, some bonds left out, machine-learned potential, ±0.02 eV)**

bond	radicals formed	bond dissociation enthalpy (eV)
C-N	amino radical ([NH2]) + [CH2]C1COC(Br)C1	3.736
C-C	[CH2]N + BrC1C[CH]CO1	3.525
C-Br	NCC1C[CH]OC1 + bromine atom ([Br])	3.032
N-H	[NH]CC1COC(Br)C1 + hydrogen atom ([H])	4.336
C-H	N[CH]C1COC(Br)C1 + hydrogen atom ([H])	3.994
C-H	NC[C]1COC(Br)C1 + hydrogen atom ([H])	4.217
C-H	NCC1[CH]OC(Br)C1 + hydrogen atom ([H])	4.148
C-H	NCC1CO[C](Br)C1 + hydrogen atom ([H])	4.196